**Computed enthalpies of homolysis of COC(=O)CC(=O)Nc1cccc(C(C)C)c1 (gas phase, 298.15 K, from a machine-learned potential, ±3 kJ/mol)**

bond	radicals formed	enthalpy of homolysis (kJ/mol)
C-O	[CH3] + CC(C)c1cccc(NC(=O)CC([O])=O)c1	378
C-O	C[O] + CC(C)c1cccc(NC(=O)C[C]=O)c1	426
C-C	CO[C]=O + [CH2]C(=O)Nc1cccc(C(C)C)c1	381
C-C	[CH2]C(=O)OC + CC(C)c1cccc(N[C]=O)c1	354
C-N	COC(=O)C[C]=O + CC(C)c1cccc([NH])c1	365
C-N	COC(=O)CC([NH])=O + CC(C)c1c[c]ccc1	473
C-C	COC(=O)CC(=O)Nc1c[c]ccc1 + C[CH]C	422
C-C	C[CH]c1cccc(NC(=O)CC(=O)OC)c1 + [CH3]	320
C-H	[CH2]OC(=O)CC(=O)Nc1cccc(C(C)C)c1 + [H]	418
C-H	COC(=O)[CH]C(=O)Nc1cccc(C(C)C)c1 + [H]	386
N-H	COC(=O)CC(=O)[N]c1cccc(C(C)C)c1 + [H]	412
C-H	COC(=O)CC(=O)Nc1[c]ccc(C(C)C)c1 + [H]	475
C-H	COC(=O)CC(=O)Nc1c[c]cc(C(C)C)c1 + [H]	471
C-H	COC(=O)CC(=O)Nc1cc[c]c(C(C)C)c1 + [H]	473
C-H	COC(=O)CC(=O)Nc1cccc([C](C)C)c1 + [H]	364
C-H	[CH2]C(C)c1cccc(NC(=O)CC(=O)OC)c1 + [H]	426
C-H	COC(=O)CC(=O)Nc1[c]c(C(C)C)ccc1 + [H]	470